Enthalpies of isomers of C5H8ClNO2, computed (gas phase, 298.15 K, from a machine-learned potential, ±0.008 eV):

{"isomer": "C/N=C(/CCl)CC(=O)O", "enthalpy_above_the_lowest_of_these_ev": 0.000}
{"isomer": "C/N=C(\\CCl)CC(=O)O", "enthalpy_above_the_lowest_of_these_ev": 0.007}